Calculated bond dissociation enthalpies (gas phase, 298.15 K, ±0.5 kcal/mol)

COCSSCCC#N:

bond: radicals formed | bond dissociation enthalpy (kcal/mol)
- C-O: [CH3] + N#CCCSSC[O] | 82.8
- C-O: C[O] + [CH2]SSCCC#N | 81.6
- C-S: [CH2]OC + N#CCCS[S] | 58.3
- S-S: COC[S] + N#CCC[S] | 67.0
- C-S: COCS[S] + [CH2]CC#N | 62.2
- C-C: [CH2]SSCOC + [CH2]C#N | 78.2
- C-C: [CH2]CSSCOC + [C]#N | 119.9
- C-H: [CH2]OCSSCCC#N + [H] | 97.1
- C-H: CO[CH]SSCCC#N + [H] | 90.7
- C-H: COCSS[CH]CC#N + [H] | 95.3
- C-H: COCSSC[CH]C#N + [H] | 91.5

CP(C)CSSCC#N:

- C-P: [CH3] + C[P]CSSCC#N | 74.1
- C-P: C[P]C + [CH2]SSCC#N | 69.5
- C-S: [CH2]P(C)C + N#CCS[S] | 57.7
- S-S: CP(C)C[S] + N#CC[S] | 67.2
- C-S: CP(C)CS[S] + [CH2]C#N | 50.1
- C-C: [CH2]SSCP(C)C + [C]#N | 113.2
- C-H: [CH2]P(C)CSSCC#N + [H] | 97.1
- C-H: CP(C)[CH]SSCC#N + [H] | 91.9
- C-H: CP(C)CSS[CH]C#N + [H] | 87.4

CSCSSCC(F)F:

- C-S: [CH3] + FC(F)CSSC[S] | 75.5
- C-S: C[S] + [CH2]SSCC(F)F | 68.7
- C-S: [CH2]SC + FC(F)CS[S] | 53.4
- S-S: CSC[S] + FC(F)C[S] | 66.2
- C-S: CSCS[S] + [CH2]C(F)F | 60.9
- C-C: [CH2]SSCSC + F[CH]F | 89.4
- C-F: CSCSSC[CH]F + [F] | 119.5
- C-H: [CH2]SCSSCC(F)F + [H] | 94.5
- C-H: CS[CH]SSCC(F)F + [H] | 90.0
- C-H: CSCSS[CH]C(F)F + [H] | 96.3
- C-H: CSCSSC[C](F)F + [H] | 101.5

CSSC:

- C-S: [CH3] + CS[S] | 58.4
- S-S: C[S] + C[S] | 63.5
- C-H: [CH2]SSC + [H] | 95.2